Proton affinities (calculated, gas phase, 298.15 K, machine-learned potential, ±2 kJ/mol)

c1nncc2cocc12

| ion formed | atom | proton affinity (kJ/mol) |
| --- | --- | --- |
| c1n[nH+]cc2cocc12 | N | 943 |

c1nncc2nocc12

| ion formed | atom | proton affinity (kJ/mol) |
| --- | --- | --- |
| c1[nH+]ncc2nocc12 | N | 906 |
| c1n[nH+]cc2nocc12 | N | 900 |
| c1nncc2[nH+]occ12 | N | 810 |

c1nncc2nscc12

| ion formed | atom | proton affinity (kJ/mol) |
| --- | --- | --- |
| c1[nH+]ncc2nscc12 | N | 930 |
| c1n[nH+]cc2nscc12 | N | 929 |
| c1nncc2[nH+]scc12 | N | 838 |

c1nnnc2c1CCC2

| ion formed | atom | proton affinity (kJ/mol) |
| --- | --- | --- |
| c1n[nH+]nc2c1CCC2 | N | 919 |
| c1nn[nH+]c2c1CCC2 | N | 902 |
| c1[nH+]nnc2c1CCC2 | N | 901 |

c1nnnc2c1CCN2

| ion formed | atom | proton affinity (kJ/mol) |
| --- | --- | --- |
| c1[nH+]nnc2c1CCN2 | N | 945 |
| c1n[nH+]nc2c1CCN2 | N | 944 |
| c1nn[nH+]c2c1CCN2 | N | 928 |
| c1nnnc2c1CC[NH2+]2 | N | 830 |

c1nnnc2c1OCS2

| ion formed | atom | proton affinity (kJ/mol) |
| --- | --- | --- |
| c1n[nH+]nc2c1OCS2 | N | 911 |
| c1[nH+]nnc2c1OCS2 | N | 889 |
| c1nn[nH+]c2c1OCS2 | N | 880 |
| c1nnnc2c1OC[SH+]2 | S | 719 |
| c1nnnc2c1[OH+]CS2 | O | 657 |

c1nnnc2c1SCC2

| ion formed | atom | proton affinity (kJ/mol) |
| --- | --- | --- |
| c1n[nH+]nc2c1SCC2 | N | 925 |
| c1[nH+]nnc2c1SCC2 | N | 896 |
| c1nn[nH+]c2c1SCC2 | N | 890 |
| c1nnnc2c1[SH+]CC2 | S | 747 |

c1nnnc2cocc12

| ion formed | atom | proton affinity (kJ/mol) |
| --- | --- | --- |
| c1n[nH+]nc2cocc12 | N | 905 |
| c1[nH+]nnc2cocc12 | N | 903 |
| c1nn[nH+]c2cocc12 | N | 863 |

c1nnnc2onnc12

| ion formed | atom | proton affinity (kJ/mol) |
| --- | --- | --- |
| c1nnnc2on[nH+]c12 | N | 710 |
| c1nnnc2o[nH+]nc12 | N | 688 |

c1noc2c1CNCC2

| ion formed | atom | proton affinity (kJ/mol) |
| --- | --- | --- |
| c1noc2c1C[NH2+]CC2 | N | 907 |
| c1[nH+]oc2c1CNCC2 | N | 889 |

c1nsc2c1CCNC2

| ion formed | atom | proton affinity (kJ/mol) |
| --- | --- | --- |
| c1nsc2c1CC[NH2+]C2 | N | 913 |
| c1[nH+]sc2c1CCNC2 | N | 912 |

c1nsc2c1CNCN2

| ion formed | atom | proton affinity (kJ/mol) |
| --- | --- | --- |
| c1[nH+]sc2c1CNCN2 | N | 941 |
| c1nsc2c1C[NH2+]CN2 | N | 902 |
| c1nsc2c1CNC[NH2+]2 | N | 874 |